## Computed electron affinities of radicals (isolated molecules, 298.15 K, from a machine-learned potential, ±0.03 eV)

radical	anion	electron affinity (eV)
Cc1ccc([C](N)C(=O)NCP(C)C)cc1	Cc1ccc([C-](N)C(=O)NCP(C)C)cc1	1.425
Cc1ccc(C([NH])C(=O)NCP(C)C)cc1	Cc1ccc(C([NH-])C(=O)NCP(C)C)cc1	1.942
Cc1ccc(C(N)C(=O)[N]CP(C)C)cc1	Cc1ccc(C(N)C(=O)[N-]CP(C)C)cc1	3.025
Cc1ccc(C[N]C(=O)C(C)N)cc1	Cc1ccc(C[N-]C(=O)C(C)N)cc1	2.968
C[C](N)C(=O)NCc1ccc(C)cc1	Cc1ccc(CNC(=O)[C-](C)N)cc1	0.965